## Computed reaction enthalpies from bond strengths (gas phase, 298.15 K, bond dissociation enthalpies in kJ/mol, from a machine-learned potential, ±2 kJ/mol)

O=C(O)c1ccccn1 + O -> O=C(O)c1ncccc1O + [H][H]: ΔH 39.1 kJ/mol
  broken: C-H in O=C(O)c1ccccn1 484.7, O-H in O 496.4
  formed: C-O in O=C(O)c1ncccc1O 506.6, H-H in [H][H] 435.4

CC(=O)OC(CCl)CC1CC1 + O -> CC(=O)OC(O)CC1CC1 + CCl: ΔH 20.3 kJ/mol
  broken: C-C in CC(=O)OC(CCl)CC1CC1 369.1, O-H in O 496.4
  formed: C-O in CC(=O)OC(O)CC1CC1 430.4, C-H in CCl 414.8